# Tautomers (computed, gas phase, 298.15 K, machine-learned potential, ±0.8 kcal/mol)

| tautomer A | tautomer B | ΔH (A to B) (kcal/mol) | ΔG (A to B) (kcal/mol) | B at equilibrium (%) |
| --- | --- | --- | --- | --- |
| C#CNc1noc(Cl)n1 | C#CN=c1nc(Cl)o[nH]1 | 15.4 | 15.9 | <1 |
| C#COC(CC1CC1)C(c1cn[nH]n1)C(CO)OC | C#COC(CC1CC1)C(c1c[nH]nn1)C(CO)OC | 3.4 | 4.0 | <1 |
| C#COC(CC1CC1)C(c1cn[nH]n1)C(CO)OC | C#COC(CC1CC1)C(c1cnn[nH]1)C(CO)OC | 4.7 | 4.4 | <1 |